# Bond lengths and angles, calculated (isolated molecules, atoms numbered as in the SMILES, hydrogens last)

## C=C[C@@H]1N[C@@H](C)C[C@@H]2[C@@H]1[C@](Cl)(CC(=O)c1cnco1)C[C@H]2NC

{"bond": "C1=C2", "length_angstrom": 1.332}
{"bond": "C2-C3", "length_angstrom": 1.510}
{"bond": "C3-N4", "length_angstrom": 1.464}
{"bond": "N4-C5", "length_angstrom": 1.468}
{"bond": "C5-C6", "length_angstrom": 1.516}
{"bond": "C5-C7", "length_angstrom": 1.524}
{"bond": "C7-C8", "length_angstrom": 1.515}
{"bond": "C8-C9", "length_angstrom": 1.520}
{"bond": "C9-C10", "length_angstrom": 1.527}
{"bond": "C10-Cl11", "length_angstrom": 1.833}
{"bond": "C10-C12", "length_angstrom": 1.520}
{"bond": "C12-C13", "length_angstrom": 1.514}
{"bond": "C13=O14", "length_angstrom": 1.214}
{"bond": "C13-C15", "length_angstrom": 1.470}
{"bond": "C15:C16", "length_angstrom": 1.358}
{"bond": "C16:N17", "length_angstrom": 1.383}
{"bond": "N17:C18", "length_angstrom": 1.293}
{"bond": "C18:O19", "length_angstrom": 1.346}
{"bond": "C10-C20", "length_angstrom": 1.531}
{"bond": "C20-C21", "length_angstrom": 1.562}
{"bond": "C21-N22", "length_angstrom": 1.453}
{"bond": "N22-C23", "length_angstrom": 1.453}
{"bond": "C9-C3", "length_angstrom": 1.532}
{"bond": "O19:C15", "length_angstrom": 1.373}
{"bond": "C21-C8", "length_angstrom": 1.538}

{"angle": "C1-C2-C3", "value_degrees": 125.7}
{"angle": "C2-C3-N4", "value_degrees": 115.8}
{"angle": "C2-C3-C9", "value_degrees": 116.5}
{"angle": "N4-C3-C9", "value_degrees": 105.1}
{"angle": "C3-N4-C5", "value_degrees": 116.5}
{"angle": "N4-C5-C6", "value_degrees": 108.3}
{"angle": "N4-C5-C7", "value_degrees": 109.2}
{"angle": "C6-C5-C7", "value_degrees": 111.9}
{"angle": "C5-C7-C8", "value_degrees": 109.0}
{"angle": "C7-C8-C9", "value_degrees": 110.0}
{"angle": "C7-C8-C21", "value_degrees": 117.1}
{"angle": "C9-C8-C21", "value_degrees": 104.2}
{"angle": "C8-C9-C10", "value_degrees": 103.5}
{"angle": "C8-C9-C3", "value_degrees": 113.9}

## C=C[C@@H]1N[C@@H](C)C[C@@H]2[C@H]1[C@@](Cl)(CC(=O)c1cnco1)C[C@H]2NC

{"bond": "C1=C2", "length_angstrom": 1.332}
{"bond": "C2-C3", "length_angstrom": 1.497}
{"bond": "C3-N4", "length_angstrom": 1.466}
{"bond": "N4-C5", "length_angstrom": 1.473}
{"bond": "C5-C6", "length_angstrom": 1.523}
{"bond": "C5-C7", "length_angstrom": 1.529}
{"bond": "C7-C8", "length_angstrom": 1.521}
{"bond": "C8-C9", "length_angstrom": 1.549}
{"bond": "C9-C10", "length_angstrom": 1.536}
{"bond": "C10-Cl11", "length_angstrom": 1.832}
{"bond": "C10-C12", "length_angstrom": 1.521}
{"bond": "C12-C13", "length_angstrom": 1.511}
{"bond": "C13=O14", "length_angstrom": 1.214}
{"bond": "C13-C15", "length_angstrom": 1.471}
{"bond": "C15:C16", "length_angstrom": 1.358}
{"bond": "C16:N17", "length_angstrom": 1.383}
{"bond": "N17:C18", "length_angstrom": 1.293}
{"bond": "C18:O19", "length_angstrom": 1.346}
{"bond": "C10-C20", "length_angstrom": 1.523}
{"bond": "C20-C21", "length_angstrom": 1.530}
{"bond": "C21-N22", "length_angstrom": 1.456}
{"bond": "N22-C23", "length_angstrom": 1.456}
{"bond": "C9-C3", "length_angstrom": 1.532}
{"bond": "O19:C15", "length_angstrom": 1.372}
{"bond": "C21-C8", "length_angstrom": 1.540}

{"angle": "C1-C2-C3", "value_degrees": 124.2}
{"angle": "C2-C3-N4", "value_degrees": 108.4}
{"angle": "C2-C3-C9", "value_degrees": 111.7}
{"angle": "N4-C3-C9", "value_degrees": 106.0}
{"angle": "C3-N4-C5", "value_degrees": 114.2}
{"angle": "N4-C5-C6", "value_degrees": 112.6}
{"angle": "N4-C5-C7", "value_degrees": 109.8}
{"angle": "C6-C5-C7", "value_degrees": 110.7}
{"angle": "C5-C7-C8", "value_degrees": 111.5}
{"angle": "C7-C8-C9", "value_degrees": 110.6}
{"angle": "C7-C8-C21", "value_degrees": 113.8}
{"angle": "C9-C8-C21", "value_degrees": 106.4}
{"angle": "C8-C9-C10", "value_degrees": 105.2}
{"angle": "C8-C9-C3", "value_degrees": 112.0}

## C=C([C@@H](N)C#N)n1nnnc1N(C)C

{"bond": "C1=C2", "length_angstrom": 1.329}
{"bond": "C2-C3", "length_angstrom": 1.512}
{"bond": "C3-N4", "length_angstrom": 1.453}
{"bond": "C3-C5", "length_angstrom": 1.485}
{"bond": "C5#N6", "length_angstrom": 1.157}
{"bond": "C2-N7", "length_angstrom": 1.418}
{"bond": "N7:N8", "length_angstrom": 1.365}
{"bond": "N8:N9", "length_angstrom": 1.279}
{"bond": "N9:N10", "length_angstrom": 1.358}
{"bond": "N10:C11", "length_angstrom": 1.317}
{"bond": "C11-N12", "length_angstrom": 1.374}
{"bond": "N12-C13", "length_angstrom": 1.460}
{"bond": "N12-C14", "length_angstrom": 1.463}
{"bond": "C11:N7", "length_angstrom": 1.358}

{"angle": "C1-C2-C3", "value_degrees": 123.3}
{"angle": "C1-C2-N7", "value_degrees": 121.1}
{"angle": "C3-C2-N7", "value_degrees": 115.5}
{"angle": "C2-C3-N4", "value_degrees": 112.0}
{"angle": "C2-C3-C5", "value_degrees": 108.5}
{"angle": "N4-C3-C5", "value_degrees": 114.6}
{"angle": "C3-C5-N6", "value_degrees": 179.9}
{"angle": "C2-N7-N8", "value_degrees": 119.8}
{"angle": "C2-N7-C11", "value_degrees": 132.6}
{"angle": "N8-N7-C11", "value_degrees": 107.2}
{"angle": "N7-N8-N9", "value_degrees": 106.8}
{"angle": "N8-N9-N10", "value_degrees": 111.4}
{"angle": "N9-N10-C11", "value_degrees": 106.1}
{"angle": "N10-C11-N12", "value_degrees": 126.2}

## O=[N+]([O-])c1ccc([C@@H]2CC[C@@H](B(O)O)C2)cc1

{"bond": "O1=N2", "length_angstrom": 1.223}
{"bond": "N2-O3", "length_angstrom": 1.222}
{"bond": "N2-C4", "length_angstrom": 1.466}
{"bond": "C4:C5", "length_angstrom": 1.384}
{"bond": "C5:C6", "length_angstrom": 1.390}
{"bond": "C6:C7", "length_angstrom": 1.394}
{"bond": "C7-C8", "length_angstrom": 1.504}
{"bond": "C8-C9", "length_angstrom": 1.545}
{"bond": "C9-C10", "length_angstrom": 1.526}
{"bond": "C10-C11", "length_angstrom": 1.535}
{"bond": "C11-B12", "length_angstrom": 1.575}
{"bond": "B12-O13", "length_angstrom": 1.362}
{"bond": "B12-O14", "length_angstrom": 1.368}
{"bond": "C11-C15", "length_angstrom": 1.544}
{"bond": "C7:C16", "length_angstrom": 1.399}
{"bond": "C16:C17", "length_angstrom": 1.385}
{"bond": "C17:C4", "length_angstrom": 1.388}
{"bond": "C15-C8", "length_angstrom": 1.557}

{"angle": "O1-N2-O3", "value_degrees": 124.7}
{"angle": "O1-N2-C4", "value_degrees": 117.6}
{"angle": "O3-N2-C4", "value_degrees": 117.7}
{"angle": "N2-C4-C5", "value_degrees": 119.0}
{"angle": "N2-C4-C17", "value_degrees": 118.9}
{"angle": "C5-C4-C17", "value_degrees": 122.1}
{"angle": "C4-C5-C6", "value_degrees": 118.5}
{"angle": "C5-C6-C7", "value_degrees": 121.3}
{"angle": "C6-C7-C8", "value_degrees": 121.0}
{"angle": "C6-C7-C16", "value_degrees": 118.4}
{"angle": "C8-C7-C16", "value_degrees": 120.6}
{"angle": "C7-C8-C9", "value_degrees": 112.9}
{"angle": "C7-C8-C15", "value_degrees": 113.9}
{"angle": "C9-C8-C15", "value_degrees": 104.8}